Proton affinities of OCCC#CCCO, computed (gas phase, 298.15 K, ±0.5 kcal/mol):

ion formed: atom, proton affinity (kcal/mol)
- OCCC#CCC[OH2+]: O, 207.6